Conformers (calculated, gas phase, atoms numbered as in the SMILES, hydrogens last, ±0.4 kJ/mol)

COC(CCC#N)(OC)[S@@](C)=O

conformer: shape, relative energy (kJ/mol)
1: C1-O2-C3-C4 -178°; O2-C3-C4-C5 59°; C3-C4-C5-C6 -177°; O2-C3-O8-C9 61°; O2-C3-S10-C11 -170°, 0.00
2: C1-O2-C3-C4 77°; O2-C3-C4-C5 45°; C3-C4-C5-C6 -77°; O2-C3-O8-C9 169°; O2-C3-S10-C11 72°, 3.63
3: C1-O2-C3-C4 -179°; O2-C3-C4-C5 31°; C3-C4-C5-C6 -79°; O2-C3-O8-C9 55°; O2-C3-S10-C11 168°, 5.56
4: C1-O2-C3-C4 -61°; O2-C3-C4-C5 -44°; C3-C4-C5-C6 166°; O2-C3-O8-C9 57°; O2-C3-S10-C11 -17°, 10.84
5: C1-O2-C3-C4 69°; O2-C3-C4-C5 49°; C3-C4-C5-C6 -74°; O2-C3-O8-C9 -58°; O2-C3-S10-C11 34°, 11.12

COC(CCC#N)(OC)[N+](=O)[O-]

1: C1-O2-C3-C4 -173°; O2-C3-C4-C5 64°; C3-C4-C5-C6 77°; O2-C3-O8-C9 175°; O2-C3-N10-O11 97°, 0.00
2: C1-O2-C3-C4 -177°; O2-C3-C4-C5 66°; C3-C4-C5-C6 178°; O2-C3-O8-C9 -177°; O2-C3-N10-O11 81°, 0.99
3: C1-O2-C3-C4 174°; O2-C3-C4-C5 36°; C3-C4-C5-C6 -177°; O2-C3-O8-C9 178°; O2-C3-N10-O11 85°, 3.11
4: C1-O2-C3-C4 -173°; O2-C3-C4-C5 178°; C3-C4-C5-C6 77°; O2-C3-O8-C9 56°; O2-C3-N10-O11 105°, 5.26

COC(CCC(=O)O)(CC(C)=O)OC

1: C1-O2-C3-C4 55°; O2-C3-C4-C5 173°; C3-C4-C5-C6 171°; C4-C5-C6-O7 0°; C5-C6-O8-H22 -179°, 0.00
2: C1-O2-C3-C4 -57°; O2-C3-C4-C5 -60°; C3-C4-C5-C6 -90°; C4-C5-C6-O7 103°; C5-C6-O8-H22 175°, 8.17
3: C1-O2-C3-C4 -55°; O2-C3-C4-C5 -180°; C3-C4-C5-C6 -101°; C4-C5-C6-O7 -130°; C5-C6-O8-H22 0°; hydrogen bond O8-H···O13 1.76 Å, 12.64
4: C1-O2-C3-C4 55°; O2-C3-C4-C5 -99°; C3-C4-C5-C6 -75°; C4-C5-C6-O7 -33°; C5-C6-O8-H22 177°, 15.05
5: C1-O2-C3-C4 -26°; O2-C3-C4-C5 -175°; C3-C4-C5-C6 -68°; C4-C5-C6-O7 -53°; C5-C6-O8-H22 179°, 16.05